Car of single atoms of B and N, B11N15, calculated:

Start (Å):
N -5.44 -0.08 0.09
B -4.06 -0.06 -0.06
N -2.19 -0.06 0.06
N -0.56 -0.02 0.07
B 0.92 -0.10 -0.05
N 2.56 -0.07 -0.06
N 4.11 0.03 -0.08
N 5.47 0.23 -0.02
N 5.53 1.92 -0.01
B 4.08 2.10 0.05
B 2.78 2.46 0.09
N 1.89 3.85 -0.02
N 0.57 4.33 0.10
B -1.09 4.40 0.01
N -2.26 3.99 -0.00
B -3.16 2.58 0.09
B -4.43 2.17 -0.08
B -5.55 1.57 0.11
B -1.78 -1.61 -0.09
B -4.82 -1.64 0.01
N -4.12 -2.82 -0.10
N -2.54 -2.99 -0.05
N 4.79 -1.65 -0.03
N 1.82 -1.64 0.06
N 2.65 -2.94 0.09
B 4.02 -2.87 0.02

Relaxed: B11N13 and N2 (nitrogen)
Energy released: 4038 kJ/mol, ±2%

Heated to 2200 K, 1.5 ps at each temperature: B11N9 and 3 N2

Spiral of single atoms of C, C29:

Start (Å):
C -0.24 0.58 0.00
C -0.99 -0.01 0.02
C -0.71 -1.05 -0.02
C 0.08 -1.52 -0.03
C 1.09 -1.45 -0.02
C 2.03 -0.65 0.03
C 2.13 0.51 -0.03
C 1.77 1.41 -0.01
C 1.03 2.19 -0.07
C 0.08 2.68 0.12
C -0.86 2.55 -0.06
C -2.17 2.08 0.09
C -2.65 1.21 0.04
C -3.06 0.20 0.10
C -3.02 -0.89 -0.00
C -2.83 -1.85 0.06
C -2.04 -2.81 -0.02
C -1.19 -3.35 0.02
C -0.09 -3.62 -0.04
C 0.89 -3.73 -0.02
C 1.87 -3.31 0.04
C 2.82 -2.69 0.02
C 3.47 -1.90 -0.08
C 4.02 -0.96 0.08
C 4.12 0.17 -0.07
C 4.13 1.28 0.02
C 3.68 2.29 -0.02
C 3.12 2.99 -0.04
C 2.36 3.95 0.03

Relaxed: C29
Energy released: 118.1 eV, ±2%

Table of single atoms of Cl and Na, Na18Cl4:

Start (Å):
Na -5.90 -3.82 0.01
Na -3.08 -3.89 -0.03
Na -0.23 -3.93 0.06
Na 2.48 -3.87 0.03
Na 5.28 -3.83 0.02
Na 5.89 -1.72 -0.06
Na 5.75 1.03 -0.08
Na 5.83 3.84 0.02
Na 3.04 3.78 -0.02
Na 0.34 3.88 0.01
Na -2.38 3.81 -0.06
Na -5.30 3.85 -0.09
Na -5.91 1.65 -0.02
Na -5.72 -1.15 0.00
Cl -5.82 -3.84 -2.84
Cl -5.77 -3.91 -5.78
Na -5.77 3.90 -2.80
Na -5.83 3.79 -5.78
Cl 5.83 -3.85 -2.88
Cl 5.92 -3.86 -5.73
Na 5.72 3.91 -2.97
Na 5.84 3.76 -5.81

Relaxed: Na18Cl4
Energy released: 1747 kJ/mol, ±2%

Relaxed positions (Å):
Na (-3.66, -6.25, -0.10); Na (-1.63, -4.70, -2.43); Na (-0.20, -7.00, -0.03); Na (1.75, -4.96, -2.29); Na (3.33, -6.77, 0.20); Na (5.57, -2.79, -1.47); Na (4.73, 1.56, -1.99); Na (3.78, 5.60, 1.01); Na (1.57, 2.87, -0.26); Na (0.43, 6.13, 0.10); Na (-1.14, 4.07, -2.33); Na (-3.44, 5.91, -0.58); Na (-4.67, 2.60, -2.09); Na (-5.09, -1.93, -1.49); Cl (-4.21, -4.30, -1.81); Cl (-5.65, 0.46, -1.15); Na (-4.17, 5.35, -3.97); Na (-2.25, 2.40, -5.12); Cl (4.31, -5.00, -1.50); Cl (6.27, -0.42, -1.57); Na (3.29, 4.71, -2.29); Na (1.32, 1.98, -3.63)

Heated to 2200 K, 1.5 ps at each temperature: Na17Cl4 and Na

Table of single atoms of H, O and S, H6S9O7:

Start (Å):
O (-3.07, -1.97, 0.04); O (-1.66, -2.07, -0.02); H (-0.09, -2.00, 0.03); S (1.35, -2.07, -0.07); S (2.81, -2.08, 0.02); H (3.01, -0.82, -0.08); H (3.04, 0.48, 0.02); S (3.08, 2.07, -0.04); S (1.56, 1.93, -0.05); H (0.17, 1.93, 0.06); S (-1.33, 1.96, -0.05); S (-2.80, 2.05, 0.10); O (-3.04, 0.92, 0.04); O (-3.03, -0.48, 0.06); S (-3.17, -1.99, -1.55); S (-3.13, -1.95, -3.15); S (-2.99, 2.00, -1.44); O (-3.08, 1.96, -3.05); O (3.05, -2.04, -1.58); O (3.03, -1.93, -3.07); H (2.97, 2.05, -1.48); H (2.99, 1.89, -3.04)

Relaxed: H2S2O2, S3O2, H2S2, S2O, O2 (oxygen) and H2
Energy released: 6666 kJ/mol, ±2%

Relaxed positions (Å):
O (-3.45, -3.18, 1.78); O (-2.37, -3.70, -1.31); H (0.42, -1.38, -2.59); S (0.29, -2.25, 0.04); S (1.99, -1.45, -0.38); H (1.80, -0.12, -0.23); H (4.19, 0.86, 0.86); S (4.07, 2.20, 0.89); S (2.10, 2.35, 0.35); H (1.55, 2.31, 1.58); S (-1.08, 1.18, -0.84); S (-2.87, 1.88, -0.01); O (-3.80, 0.82, 0.34); O (-3.46, -2.08, 1.25); S (-3.08, -2.62, -1.98); S (-2.11, -1.56, -3.21); S (-2.36, 2.06, -2.25); O (-1.95, 3.39, -2.69); O (2.23, -1.35, -2.02); O (1.10, -0.69, -2.64); H (2.97, 1.35, -2.72); H (3.50, 1.82, -2.49)

Heated to 2200 K, 1.5 ps at each temperature: H2S2, 2 S2O, HO2, HS2, O2 (oxygen) and 2 other small pieces

Tree of single atoms of C and N, C8N4:

Start (Å):
C -0.05 0.08 -0.13
C -0.04 1.52 0.05
C -0.03 3.13 0.01
C 0.00 4.71 0.06
C -0.02 6.38 -0.10
C -0.10 7.73 -0.07
N -3.27 3.44 -0.02
N -1.67 2.85 -0.15
N 1.67 2.90 0.07
N 3.36 3.30 -0.01
C -2.32 6.14 -0.01
C 2.28 6.14 -0.05

Relaxed: C8 and 2 N2 (nitrogen)
Energy released: 3120 kJ/mol, ±2%

Tree of single atoms of C and O, C5O7:

Start (Å):
C (0.04, -0.03, 0.01); O (0.00, 1.41, -0.09); C (-0.03, 2.71, 0.02); O (-0.05, 4.12, -0.01); O (0.10, 5.53, -0.17); C (-0.06, 6.95, 0.10); O (-3.02, 2.99, -0.00); C (-1.55, 2.54, 0.05); O (1.44, 2.46, -0.05); C (2.88, 2.95, -0.05); O (-2.06, 5.40, 0.03); O (1.96, 5.30, -0.01)

Relaxed: 2 CO2 (carbon dioxide) and 3 CO
Energy released: 941 kcal/mol, ±2%